Calculated positions (Å) and forces (meV/Å, ±9), a distorted molecule. Atoms in the order of the SMILES, hydrogens last

**C/C(=C\CN)N(C)C**

Energy above the relaxed shape: 3207 meV

C1: at (-1.037, -0.487, 1.408); force (-244, -3, -523)
C2: at (-0.273, -0.064, 0.184); force (-499, -544, -1033)
C3: at (1.046, 0.218, 0.201); force (-1018, -169, -622)
C4: at (1.968, 0.088, 1.377); force (156, 72, 275)
N5: at (2.898, -1.049, 1.313); force (-171, 64, -102)
N6: at (-1.270, -0.048, -1.350); force (5638, -5383, 10335)
C7: at (-2.332, 0.608, -0.899); force (-3932, 2826, -1857)
C8: at (-0.347, 0.319, -2.209); force (682, 2058, -5036)
H9: at (-0.370, -0.848, 2.184); force (62, -25, 19)
H10: at (-1.727, -1.292, 1.155); force (-25, -12, 37)
H11: at (-1.621, 0.333, 1.827); force (-6, -1, -10)
H12: at (1.527, 0.522, -0.720); force (83, -27, -111)
H13: at (1.415, 0.010, 2.311); force (-10, -3, -27)
H14: at (2.575, 0.990, 1.461); force (-2, 18, -15)
H15: at (3.495, -0.951, 0.502); force (36, 6, -15)
H16: at (2.367, -1.899, 1.159); force (13, 1, 20)
H17: at (-2.233, 1.696, -0.786); force (100, 169, 152)
H18: at (-2.899, 0.226, -0.056); force (461, -475, -61)
H19: at (-2.898, 0.407, -1.806); force (-1944, 943, -18)
H20: at (0.021, 1.354, -2.189); force (30, 191, 203)
H21: at (0.499, -0.345, -2.373); force (-287, -269, 352)
H22: at (-1.035, 0.214, -3.047); force (877, 561, -1963)